Computed reaction enthalpies from bond strengths (isolated molecules, 298.15 K, bond dissociation enthalpies in kJ/mol, machine-learned potential, ±3 kJ/mol)

CC(=O)Oc1cccc(C=CCN)c1 + hydrogen peroxide (OO) → NCC=CO + CC(=O)Oc1cccc(O)c1: ΔH -242.9 kJ/mol
  broken: C-C in CC(=O)Oc1cccc(C=CCN)c1 489.7, O-O in hydrogen peroxide (OO) 209.5
  formed: C-O in NCC=CO 475.5, C-O in CC(=O)Oc1cccc(O)c1 466.6